**Bond dissociation enthalpies of OCCc1cc(C=NO)c2c(c1)ncc1nnncc12 (computed, gas phase, 298.15 K, machine-learned potential, ±0.03 eV)**

bond: radicals formed, bond dissociation enthalpy (eV)
- C-H: OCCc1[c]c2ncc3nnncc3c2c(C=NO)c1 + [H], 5.015
- C-H: OCCc1[c]c(C=NO)c2c(c1)ncc1nnncc12 + [H], 4.947
- C-H: OCCc1cc(C=NO)c2c(c1)n[c]c1nnncc12 + [H], 4.688
- C-C: OCCc1c[c]c2c(c1)ncc1nnncc12 + [CH]=NO, 4.627
- O-H: [O]CCc1cc(C=NO)c2c(c1)ncc1nnncc12 + [H], 4.593
- C-C: [CH2]CO + ON=Cc1c[c]cc2ncc3nnncc3c12, 4.556
- C-H: OCCc1cc(C=NO)c2c(c1)ncc1nnn[c]c12 + [H], 4.464
- C-H: OCCc1cc([C]=NO)c2c(c1)ncc1nnncc12 + [H], 4.327
- C-H: O[CH]Cc1cc(C=NO)c2c(c1)ncc1nnncc12 + [H], 4.139
- C-O: [OH] + [CH2]Cc1cc(C=NO)c2c(c1)ncc1nnncc12, 4.126
- C-H: OC[CH]c1cc(C=NO)c2c(c1)ncc1nnncc12 + [H], 3.881
- O-H: [O]N=Cc1cc(CCO)cc2ncc3nnncc3c12 + [H], 3.672
- C-C: [CH2]O + [CH2]c1cc(C=NO)c2c(c1)ncc1nnncc12, 3.257
- N-O: [N]=Cc1cc(CCO)cc2ncc3nnncc3c12 + [OH], 2.757